Tautomers (computed, gas phase, 298.15 K, machine-learned potential, ±0.5 kcal/mol):

| tautomer A | tautomer B | ΔH (A to B) (kcal/mol) | ΔG (A to B) (kcal/mol) |
| --- | --- | --- | --- |
| COCOC(=S)CNC(C)=O | C=C(O)NCC(=S)OCOC | 25.8 | 27.1 |
| COCOC(=S)CNC(C)=O | C=C(O)NC=C(S)OCOC | 34.7 | 35.3 |
| COCOC(=S)CNC(C)=O | COCOC(S)=CN=C(C)O | 23.2 | 23.6 |
| COCOC(=S)CNC(C)=O | COCOC(S)=CNC(C)=O | 11.3 | 10.8 |
| O=CCC(=O)c1ccc(C(F)(F)F)cc1 | O=C(C=CO)c1ccc(C(F)(F)F)cc1 | -4.7 | -3.6 |
| O=CCC(=O)c1ccc(C(F)(F)F)cc1 | O=CC=C(O)c1ccc(C(F)(F)F)cc1 | -4.4 | -3.1 |